Calculated geometry (isolated molecules, Å, at the energy minimum):

O/N=C/n1nnnc1S, C2H3N5OS:

12
O/N=C/n1nnnc1S
O 2.0146 1.0807 -1.9800
N 0.9065 0.5546 -1.3273
C 1.1389 0.4468 -0.0843
N 0.1369 -0.0649 0.7381
N 0.3624 -0.1897 2.0758
N -0.7097 -0.6761 2.5764
N -1.6586 -0.8868 1.6224
C -1.1181 -0.5025 0.4859
S -1.8661 -0.5424 -1.0768
H 1.7247 1.1159 -2.8946
H 2.0581 0.7171 0.4176
H -2.9897 -1.0526 -0.5532

Rotational constants (GHz): 2.187, 1.177, 0.765

ON/C(=C/C1CCCCCCC1)c1cccc2ccccc12, C20H25NO:

47
ON/C(=C/C1CCCCCCC1)c1cccc2ccccc12
O 4.2669 -1.1750 0.8045
N 3.2934 -1.6684 -0.1081
C 2.1621 -0.8180 -0.1902
C 2.1576 0.4765 0.1439
C 0.9613 1.3675 -0.0054
C 1.2499 2.5204 -0.9687
C 0.0915 3.5063 -1.1397
C -1.2962 2.8849 -1.3546
C -2.1613 2.6249 -0.1060
C -1.9724 1.2963 0.6388
C -0.9061 1.2653 1.7382
C 0.4410 1.8747 1.3539
C 0.9786 -1.5310 -0.7390
C 0.6936 -1.4829 -2.0831
C -0.4435 -2.1333 -2.6085
C -1.2797 -2.8361 -1.7808
C -1.0148 -2.9204 -0.3921
C -1.8682 -3.6381 0.4830
C -1.6040 -3.6997 1.8262
C -0.4737 -3.0398 2.3573
C 0.3690 -2.3355 1.5361
C 0.1253 -2.2620 0.1400
H 5.0418 -1.0618 0.2494
H 3.0161 -2.5755 0.2509
H 3.0602 0.9057 0.5628
H 0.1736 0.7712 -0.4642
H 2.1370 3.0654 -0.6307
H 1.5021 2.0922 -1.9430
H 0.3274 4.1389 -1.9977
H 0.0398 4.1837 -0.2844
H -1.2066 1.9584 -1.9313
H -1.8614 3.5732 -1.9857
H -3.2008 2.6554 -0.4384
H -2.0473 3.4627 0.5897
H -1.7822 0.5071 -0.0942
H -2.9219 1.0284 1.1073
H -1.2880 1.7934 2.6160
H -0.7631 0.2245 2.0410
H 0.3418 2.9608 1.3307
H 1.1695 1.6564 2.1373
H 1.3492 -0.9261 -2.7391
H -0.6514 -2.0708 -3.6673
H -2.1542 -3.3359 -2.1761
H -2.7357 -4.1360 0.0699
H -2.2614 -4.2500 2.4843
H -0.2770 -3.0865 3.4193
H 1.2220 -1.8114 1.9477

Rotational constants (GHz): 0.349, 0.242, 0.200

ON/C(=C\[C@H]1CCOCS1)c1n[nH]cc1C(F)(F)F, C10H12F3N3O2S:

31
ON/C(=C\[C@H]1CCOCS1)c1n[nH]cc1C(F)(F)F
O 0.3245 0.1303 -2.7092
N 0.9025 0.0249 -1.4012
C 0.0004 -0.5878 -0.5157
C -0.4913 0.0159 0.5778
C -0.3338 1.4694 0.8824
C -1.4702 1.9919 1.7543
C -1.3267 3.4710 2.0707
O -0.1469 3.7688 2.7994
C 1.0059 3.5017 2.0539
S 1.2638 1.7361 1.7283
C -0.2897 -1.9954 -0.8118
N -1.4697 -2.5142 -0.4852
N -1.3965 -3.8027 -0.8542
C -0.2203 -4.1309 -1.4159
C 0.5365 -2.9823 -1.4125
C 1.9364 -2.9103 -1.9000
F 2.7754 -2.4027 -1.0009
F 2.3813 -4.1369 -2.2149
F 2.0666 -2.1704 -3.0205
H 0.9336 -0.3829 -3.2479
H 1.1188 0.9706 -1.1141
H -1.0299 -0.5897 1.2945
H -0.3082 2.0445 -0.0495
H -2.4169 1.8385 1.2293
H -1.4996 1.4203 2.6831
H -2.1520 3.8107 2.6917
H -1.3330 4.0530 1.1399
H 0.9693 4.0303 1.0950
H 1.8617 3.8452 2.6283
H -2.1943 -4.3935 -0.7124
H 0.0026 -5.1234 -1.7626

Rotational constants (GHz): 0.709, 0.170, 0.154